Conformers, calculated (isolated molecules, atoms numbered as in the SMILES, hydrogens last, ±0.4 kJ/mol):

N/C(=C\c1ccoc1)c1cnc(C(=O)C2CC2)c(NO)n1:

| conformer | shape | ΔE (kJ/mol) |
| --- | --- | --- |
| 1 | H22-N1-C2-C3 161°; C2-C3-C4-C5 -161°; N1-C2-C9-C10 -155°; N11-C12-C13-O14 -177°; C12-C13-C15-C16 146°; hydrogen bond N19-H···O14 1.94 Å; hydrogen bond O20-H···N21 1.98 Å | 0.0 |
| 2 | H22-N1-C2-C3 -161°; C2-C3-C4-C5 -24°; N1-C2-C9-C10 155°; N11-C12-C13-O14 177°; C12-C13-C15-C16 -147°; hydrogen bond N19-H···O14 1.94 Å; hydrogen bond O20-H···N21 1.97 Å | 2.4 |
| 3 | H22-N1-C2-C3 147°; C2-C3-C4-C5 -155°; N1-C2-C9-C10 -18°; N11-C12-C13-O14 -176°; C12-C13-C15-C16 -147°; hydrogen bond N19-H···O14 1.96 Å; hydrogen bond O20-H···N21 1.95 Å | 8.5 |
| 4 | H22-N1-C2-C3 157°; C2-C3-C4-C5 -30°; N1-C2-C9-C10 -160°; N11-C12-C13-O14 177°; C12-C13-C15-C16 145°; hydrogen bond N19-H···O14 1.93 Å; hydrogen bond O20-H···N21 1.98 Å | 11.7 |

C[S@](=O)/C=C/C=C\c1ccc([N+](=O)[O-])cc1:

| conformer | shape | ΔE (kJ/mol) |
| --- | --- | --- |
| 1 | C1-S2-C4-C5 121°; C4-C5-C6-C7 175°; C6-C7-C8-C9 -38°; C10-C11-N12-O13 0° | 0.0 |
| 2 | C1-S2-C4-C5 119°; C4-C5-C6-C7 174°; C6-C7-C8-C9 143°; C10-C11-N12-O13 179° | 0.0 |
| 3 | C1-S2-C4-C5 -122°; C4-C5-C6-C7 175°; C6-C7-C8-C9 -41°; C10-C11-N12-O13 -179° | 8.1 |
| 4 | C1-S2-C4-C5 119°; C4-C5-C6-C7 -43°; C6-C7-C8-C9 138°; C10-C11-N12-O13 -1° | 14.1 |

C[S@](=O)/C=C\C=C/c1ccc([N+](=O)[O-])cc1:

| conformer | shape | ΔE (kJ/mol) |
| --- | --- | --- |
| 1 | C1-S2-C4-C5 120°; C4-C5-C6-C7 -173°; C6-C7-C8-C9 -140°; C10-C11-N12-O13 -1° | 0.0 |
| 2 | C1-S2-C4-C5 -108°; C4-C5-C6-C7 169°; C6-C7-C8-C9 -38°; C10-C11-N12-O13 -179° | 1.2 |
| 3 | C1-S2-C4-C5 -122°; C4-C5-C6-C7 -177°; C6-C7-C8-C9 44°; C10-C11-N12-O13 178° | 2.6 |

C[S@](=O)/C=C\C=C\c1ccc([N+](=O)[O-])cc1:

| conformer | shape | ΔE (kJ/mol) |
| --- | --- | --- |
| 1 | C1-S2-C4-C5 122°; C4-C5-C6-C7 -179°; C6-C7-C8-C9 175°; C10-C11-N12-O13 179° | 0.0 |
| 2 | C1-S2-C4-C5 -118°; C4-C5-C6-C7 178°; C6-C7-C8-C9 0°; C10-C11-N12-O13 2° | 4.9 |

Nc1ccc(C(CO)CO)cc1:

| conformer | shape | ΔE (kJ/mol) |
| --- | --- | --- |
| 1 | H13-N1-C2-C3 156°; C4-C5-C6-C7 -100°; C5-C6-C7-O8 62°; C6-C7-O8-H20 -58°; C5-C6-C9-O10 -69°; hydrogen bond O10-H···O8 1.98 Å | 0.0 |
| 2 | H13-N1-C2-C3 -27°; C4-C5-C6-C7 -63°; C5-C6-C7-O8 -60°; C6-C7-O8-H20 54°; C5-C6-C9-O10 59° | 1.3 |
| 3 | H13-N1-C2-C3 -27°; C4-C5-C6-C7 -69°; C5-C6-C7-O8 -179°; C6-C7-O8-H20 -176°; C5-C6-C9-O10 164°; hydrogen bond O10-H···O8 1.97 Å | 1.6 |
| 4 | H13-N1-C2-C3 -26°; C4-C5-C6-C7 -43°; C5-C6-C7-O8 -58°; C6-C7-O8-H20 56°; C5-C6-C9-O10 -60° | 3.0 |
| 5 | H13-N1-C2-C3 -27°; C4-C5-C6-C7 -62°; C5-C6-C7-O8 -59°; C6-C7-O8-H20 54°; C5-C6-C9-O10 175° | 5.1 |

C#C[C@H]1OCC[C@H]1CN1[C@H](OC)SC[C@@H]2CCCC[C@@]21N(C)C:

| conformer | shape | ΔE (kJ/mol) |
| --- | --- | --- |
| 1 | C6-C7-C8-N9 -53°; C7-C8-N9-C10 -55°; N9-C10-O11-C12 162°; C19-C20-N21-C22 -172°; C8 on N9 equatorial; O11 on C10 axial; C16 on C15 equatorial; C19 on C20 axial; N21 on C20 equatorial; C14 on C15 axial; N21 on C20 axial; N9 on C20 equatorial | 0.0 |
| 2 | C6-C7-C8-N9 -177°; C7-C8-N9-C10 -107°; N9-C10-O11-C12 160°; C19-C20-N21-C22 21°; C8 on N9 equatorial; O11 on C10 axial; C16 on C15 equatorial; C19 on C20 axial; N21 on C20 equatorial; C14 on C15 axial; N21 on C20 axial; N9 on C20 equatorial | 0.6 |
| 3 | C6-C7-C8-N9 -64°; C7-C8-N9-C10 -77°; N9-C10-O11-C12 160°; C19-C20-N21-C22 20° | 3.4 |